# Conformers of CC#CN[C@@H](OC(C)=O)C(=O)O, calculated (gas phase, atoms numbered as in the SMILES, hydrogens last, ±0.1 kcal/mol)

conformer: shape | relative energy (kcal/mol)
1: C3-N4-C5-O6 63°; N4-C5-O6-C7 -155°; C5-O6-C7-C8 169°; N4-C5-C10-O11 -13°; C5-C10-O12-H21 5°; hydrogen bond O12-H···O9 1.81 Å | 0.00
2: C3-N4-C5-O6 57°; N4-C5-O6-C7 68°; C5-O6-C7-C8 -177°; N4-C5-C10-O11 14°; C5-C10-O12-H21 -179° | 1.18
3: C3-N4-C5-O6 76°; N4-C5-O6-C7 66°; C5-O6-C7-C8 172°; N4-C5-C10-O11 -156°; C5-C10-O12-H21 -8°; hydrogen bond N4-H···O9 2.18 Å; hydrogen bond O12-H···N4 2.06 Å | 1.32
4: C3-N4-C5-O6 72°; N4-C5-O6-C7 180°; C5-O6-C7-C8 -178°; N4-C5-C10-O11 -78°; C5-C10-O12-H21 -177° | 1.61
5: C3-N4-C5-O6 91°; N4-C5-O6-C7 71°; C5-O6-C7-C8 -174°; N4-C5-C10-O11 16°; C5-C10-O12-H21 -179° | 1.86